# Bond strengths (computed, gas phase, 298.15 K, ±0.5 kcal/mol)

## C=CCc1cc(-c2cccs2)[nH]n1

bond: radicals formed, bond dissociation enthalpy (kcal/mol)
C-C: vinyl radical ([CH]=C) + [CH2]c1cc(-c2cccs2)[nH]n1, 90.7
C-C: allyl radical ([CH2]C=C) + [c]1cc(-c2cccs2)[nH]n1, 94.4
C-C: C=CCc1c[c][nH]n1 + [c]1cccs1, 130.0
C-H: [CH]=CCc1cc(-c2cccs2)[nH]n1 + hydrogen atom ([H]), 111.3
C-H: C=[C]Cc1cc(-c2cccs2)[nH]n1 + hydrogen atom ([H]), 108.5
C-H: C=C[CH]c1cc(-c2cccs2)[nH]n1 + hydrogen atom ([H]), 80.7
C-H: C=CCc1[c]c(-c2cccs2)[nH]n1 + hydrogen atom ([H]), 120.9
C-H: C=CCc1cc(-c2[c]ccs2)[nH]n1 + hydrogen atom ([H]), 115.2
C-H: C=CCc1cc(-c2c[c]cs2)[nH]n1 + hydrogen atom ([H]), 115.6
C-H: C=CCc1cc(-c2cc[c]s2)[nH]n1 + hydrogen atom ([H]), 117.8
N-H: C=CCC1=N[N]C(c2cccs2)=C1 + hydrogen atom ([H]), 96.0

## C=CCc1cc(O)[nH]n1

C-C: vinyl radical ([CH]=C) + [CH2]c1cc(O)[nH]n1, 90.4
C-C: allyl radical ([CH2]C=C) + Oc1c[c]n[nH]1, 93.8
C-O: C=CCc1c[c][nH]n1 + hydroxyl radical ([OH]), 115.6
C-H: [CH]=CCc1cc(O)[nH]n1 + hydrogen atom ([H]), 111.3
C-H: C=[C]Cc1cc(O)[nH]n1 + hydrogen atom ([H]), 108.4
C-H: C=C[CH]c1cc(O)[nH]n1 + hydrogen atom ([H]), 80.8
C-H: C=CCc1[c]c(O)[nH]n1 + hydrogen atom ([H]), 121.1
O-H: C=CCc1cc([O])[nH]n1 + hydrogen atom ([H]), 76.1
N-H: C=CCC1=N[N]C(O)=C1 + hydrogen atom ([H]), 94.0

## C=CCc1cc[nH]n1

C-C: vinyl radical ([CH]=C) + [CH2]c1cc[nH]n1, 90.6
C-C: allyl radical ([CH2]C=C) + [c]1cc[nH]n1, 94.2
C-H: [CH]=CCc1cc[nH]n1 + hydrogen atom ([H]), 111.3
C-H: C=[C]Cc1cc[nH]n1 + hydrogen atom ([H]), 108.4
C-H: C=C[CH]c1cc[nH]n1 + hydrogen atom ([H]), 79.0
C-H: C=CCc1[c]c[nH]n1 + hydrogen atom ([H]), 120.8
C-H: C=CCc1c[c][nH]n1 + hydrogen atom ([H]), 119.2
N-H: C=CCC1=N[N]C=C1 + hydrogen atom ([H]), 106.0